Conformers, calculated (isolated molecules, atoms numbered as in the SMILES, hydrogens last, from a machine-learned potential, ±0.1 kcal/mol)

**CS(=O)(=O)c1cc(CC2(C=O)CCCC2)cc(NO)c1**

conformer: shape, relative energy (kcal/mol)
1: C1-S2-C5-C6 85°; C6-C7-C8-C9 -95°; C7-C8-C9-C10 -69°; C8-C9-C10-O11 122°; C16-C17-N18-O19 23°, 0.00
2: C1-S2-C5-C6 -90°; C6-C7-C8-C9 -90°; C7-C8-C9-C10 -59°; C8-C9-C10-O11 -78°; C16-C17-N18-O19 155°, 0.43
3: C1-S2-C5-C6 88°; C6-C7-C8-C9 88°; C7-C8-C9-C10 65°; C8-C9-C10-O11 -129°; C16-C17-N18-O19 23°, 0.62
4: C1-S2-C5-C6 88°; C6-C7-C8-C9 -91°; C7-C8-C9-C10 -67°; C8-C9-C10-O11 123°; C16-C17-N18-O19 158°, 0.72
5: C1-S2-C5-C6 78°; C6-C7-C8-C9 -32°; C7-C8-C9-C10 -48°; C8-C9-C10-O11 134°; C16-C17-N18-O19 -155°, 0.76

**CS(=O)(=O)c1cc(Cl)c(NC[C@@H]2CCCCNC2)c2ncnnc12**

1: C1-S2-C5-C6 123°; C7-C9-N10-C11 36°; C9-N10-C11-C12 147°; N10-C11-C12-C13 -70°; hydrogen bond N10-H···N20 2.15 Å, 0.00
2: C1-S2-C5-C6 124°; C7-C9-N10-C11 -151°; C9-N10-C11-C12 57°; N10-C11-C12-C13 179°, 0.07
3: C1-S2-C5-C6 122°; C7-C9-N10-C11 31°; C9-N10-C11-C12 80°; N10-C11-C12-C13 55°; hydrogen bond N10-H···N20 2.10 Å, 0.35
4: C1-S2-C5-C6 124°; C7-C9-N10-C11 41°; C9-N10-C11-C12 47°; N10-C11-C12-C13 -169°; hydrogen bond N10-H···N20 2.14 Å, 0.42
5: C1-S2-C5-C6 124°; C7-C9-N10-C11 150°; C9-N10-C11-C12 -53°; N10-C11-C12-C13 -61°, 1.27

**CS(=O)(=O)c1cc(Cl)ccc1B(O)O**

1: C1-S2-C5-C6 114°; C10-C11-B12-O13 157°; C11-B12-O13-H21 -3°; C11-B12-O14-H22 177°; hydrogen bond O13-H···O3 1.76 Å, 0.00
2: C1-S2-C5-C6 -96°; C10-C11-B12-O13 104°; C11-B12-O13-H21 -179°; C11-B12-O14-H22 -15°, 3.10
3: C1-S2-C5-C6 95°; C10-C11-B12-O13 61°; C11-B12-O13-H21 -178°; C11-B12-O14-H22 -178°, 6.12

**CS(=O)(=O)c1cc(F)cc(F)c1C(N)=O**

1: C1-S2-C5-C6 -103°; C10-C12-C13-N14 -74°; C12-C13-N14-H21 -21°, 0.00
2: C1-S2-C5-C6 14°; C10-C12-C13-N14 118°; C12-C13-N14-H21 21°; hydrogen bond N14-H···O3 2.20 Å, 5.50
3: C1-S2-C5-C6 137°; C10-C12-C13-N14 -50°; C12-C13-N14-H21 19°, 6.29

**CS(=O)(=O)c1cc(N)c(Cl)c(Cc2nnc[nH]2)c1F**

1: C1-S2-C5-C6 117°; C6-C7-N8-H24 160°; C9-C11-C12-C13 96°; C11-C12-C13-N14 -119°, 0.00
2: C1-S2-C5-C6 -118°; C6-C7-N8-H24 161°; C9-C11-C12-C13 -96°; C11-C12-C13-N14 119°, 0.31
3: C1-S2-C5-C6 121°; C6-C7-N8-H24 25°; C9-C11-C12-C13 -87°; C11-C12-C13-N14 -115°, 0.95
4: C1-S2-C5-C6 118°; C6-C7-N8-H24 -156°; C9-C11-C12-C13 -82°; C11-C12-C13-N14 -17°, 1.49

**CS(=O)(=O)c1cc(N)cc(NC(=O)[C@@H]2CC[C@@H]3C[C@@H]32)c1N**

1: C1-S2-C5-C6 -98°; C6-C7-N8-H26 -27°; C9-C10-N11-C12 8°; C10-N11-C12-O13 7°; N11-C12-C14-C15 103°; hydrogen bond N21-H···O4 2.00 Å, 0.00
2: C1-S2-C5-C6 -98°; C6-C7-N8-H26 26°; C9-C10-N11-C12 11°; C10-N11-C12-O13 6°; N11-C12-C14-C15 101°; hydrogen bond N21-H···O3 2.01 Å, 0.19
3: C1-S2-C5-C6 101°; C6-C7-N8-H26 155°; C9-C10-N11-C12 21°; C10-N11-C12-O13 6°; N11-C12-C14-C15 -154°; hydrogen bond N21-H···O4 1.99 Å, 0.27
4: C1-S2-C5-C6 102°; C6-C7-N8-H26 155°; C9-C10-N11-C12 26°; C10-N11-C12-O13 3°; N11-C12-C14-C15 -73°; hydrogen bond N21-H···O3 2.00 Å, 1.90